Computed conformers (isolated molecules, atoms numbered as in the SMILES, hydrogens last, from a machine-learned potential, ±0.1 kcal/mol)

NC(=O)c1cccc(NCCl)c1

conformer: shape, relative energy (kcal/mol)
1: H13-N1-C2-O3 -9°; N1-C2-C4-C5 17°; C7-C8-N9-C10 -10°; C8-N9-C10-Cl11 -68°, 0.00
2: H13-N1-C2-O3 -9°; N1-C2-C4-C5 17°; C7-C8-N9-C10 11°; C8-N9-C10-Cl11 68°, 0.03
3: H13-N1-C2-O3 -159°; N1-C2-C4-C5 22°; C7-C8-N9-C10 -168°; C8-N9-C10-Cl11 68°, 0.17
4: H13-N1-C2-O3 -159°; N1-C2-C4-C5 -158°; C7-C8-N9-C10 -173°; C8-N9-C10-Cl11 68°, 0.85

NCCNc1cccc(-c2ccccc2)c1

1: H17-N1-C2-C3 -170°; N1-C2-C3-N4 58°; C2-C3-N4-C5 -174°; C3-N4-C5-C6 164°; C8-C9-C10-C11 40°, 0.00
2: H17-N1-C2-C3 -171°; N1-C2-C3-N4 58°; C2-C3-N4-C5 -170°; C3-N4-C5-C6 -20°; C8-C9-C10-C11 -141°, 0.07
3: H17-N1-C2-C3 -77°; N1-C2-C3-N4 52°; C2-C3-N4-C5 59°; C3-N4-C5-C6 29°; C8-C9-C10-C11 141°, 1.37
4: H17-N1-C2-C3 61°; N1-C2-C3-N4 -62°; C2-C3-N4-C5 -92°; C3-N4-C5-C6 18°; C8-C9-C10-C11 -39°, 1.56
5: H17-N1-C2-C3 -178°; N1-C2-C3-N4 61°; C2-C3-N4-C5 91°; C3-N4-C5-C6 -16°; C8-C9-C10-C11 -39°, 1.62

NCCNc1cccc(C(=O)O)c1

1: H14-N1-C2-C3 -73°; N1-C2-C3-N4 -57°; C2-C3-N4-C5 171°; C3-N4-C5-C6 -162°; C8-C9-C10-O11 1°, 0.00
2: H14-N1-C2-C3 -162°; N1-C2-C3-N4 62°; C2-C3-N4-C5 70°; C3-N4-C5-C6 28°; C8-C9-C10-O11 180°, 1.47
3: H14-N1-C2-C3 -56°; N1-C2-C3-N4 67°; C2-C3-N4-C5 -180°; C3-N4-C5-C6 -166°; C8-C9-C10-O11 179°, 1.99
4: H14-N1-C2-C3 -171°; N1-C2-C3-N4 -176°; C2-C3-N4-C5 90°; C3-N4-C5-C6 165°; C8-C9-C10-O11 180°, 2.31
5: H14-N1-C2-C3 -58°; N1-C2-C3-N4 180°; C2-C3-N4-C5 -176°; C3-N4-C5-C6 165°; C8-C9-C10-O11 -180°, 2.40

NCCNc1cccc(C2CC2)c1

1: H14-N1-C2-C3 -169°; N1-C2-C3-N4 57°; C2-C3-N4-C5 -171°; C3-N4-C5-C6 162°; C8-C9-C10-C11 122°, 0.00
2: H14-N1-C2-C3 -72°; N1-C2-C3-N4 -58°; C2-C3-N4-C5 172°; C3-N4-C5-C6 20°; C8-C9-C10-C11 126°, 0.01
3: H14-N1-C2-C3 -72°; N1-C2-C3-N4 -58°; C2-C3-N4-C5 172°; C3-N4-C5-C6 20°; C8-C9-C10-C11 159°, 0.02
4: H14-N1-C2-C3 -72°; N1-C2-C3-N4 -58°; C2-C3-N4-C5 171°; C3-N4-C5-C6 -162°; C8-C9-C10-C11 137°, 0.04
5: H14-N1-C2-C3 -61°; N1-C2-C3-N4 61°; C2-C3-N4-C5 89°; C3-N4-C5-C6 167°; C8-C9-C10-C11 -55°, 1.42

NCCNc1cccc(CN)c1

1: H13-N1-C2-C3 72°; N1-C2-C3-N4 58°; C2-C3-N4-C5 -173°; C3-N4-C5-C6 163°; C8-C9-C10-N11 91°, 0.00
2: H13-N1-C2-C3 -71°; N1-C2-C3-N4 -59°; C2-C3-N4-C5 173°; C3-N4-C5-C6 18°; C8-C9-C10-N11 145°, 0.29
3: H13-N1-C2-C3 -72°; N1-C2-C3-N4 -58°; C2-C3-N4-C5 174°; C3-N4-C5-C6 18°; C8-C9-C10-N11 45°, 0.46
4: H13-N1-C2-C3 -170°; N1-C2-C3-N4 57°; C2-C3-N4-C5 -171°; C3-N4-C5-C6 161°; C8-C9-C10-N11 40°, 0.57
5: H13-N1-C2-C3 -62°; N1-C2-C3-N4 62°; C2-C3-N4-C5 92°; C3-N4-C5-C6 -17°; C8-C9-C10-N11 86°, 1.61

NCCNc1cccc(O)c1

1: H12-N1-C2-C3 -170°; N1-C2-C3-N4 57°; C2-C3-N4-C5 -172°; C3-N4-C5-C6 163°; C8-C9-O10-H22 0°, 0.00
2: H12-N1-C2-C3 -73°; N1-C2-C3-N4 -57°; C2-C3-N4-C5 172°; C3-N4-C5-C6 20°; C8-C9-O10-H22 0°, 0.25
3: H12-N1-C2-C3 -72°; N1-C2-C3-N4 -57°; C2-C3-N4-C5 172°; C3-N4-C5-C6 19°; C8-C9-O10-H22 179°, 0.41
4: H12-N1-C2-C3 -169°; N1-C2-C3-N4 57°; C2-C3-N4-C5 -171°; C3-N4-C5-C6 162°; C8-C9-O10-H22 179°, 0.46
5: H12-N1-C2-C3 180°; N1-C2-C3-N4 -62°; C2-C3-N4-C5 -91°; C3-N4-C5-C6 -165°; C8-C9-O10-H22 0°, 1.45